Relaxed molecules, calculated positions (Å). Atoms in the order of the SMILES, hydrogens last

atom x y z
C1 -0.059 1.914 0.572
C2 0.756 0.738 1.008
O3 1.534 0.064 0.004
C4 0.480 -0.652 0.635
C5 -0.651 -1.111 -0.224
C6 -0.413 -1.515 -1.609
O7 -1.075 -0.286 -1.299
H8 -0.560 1.715 -0.369
H9 0.586 2.785 0.457
H10 -0.805 2.149 1.332
H11 1.309 0.876 1.932
H12 0.817 -1.428 1.319
H13 -1.459 -1.587 0.320
H14 -1.043 -2.269 -2.063
H15 0.583 -1.394 -2.013

Bonds of each atom but hydrogen, with their lengths:
C1: C2 1.496, H8 1.084, H9 1.090, H10 1.091
C2: C1 1.496, O3 1.438, C4 1.465, H11 1.086
O3: C2 1.438, C4 1.422
C4: C2 1.465, O3 1.422, C5 1.493, H12 1.088
C5: C4 1.493, C6 1.462, O7 1.420, H13 1.084
C6: C5 1.462, O7 1.430, H14 1.082, H15 1.082
O7: C5 1.420, C6 1.430

SMILES: C[C@@H]1O[C@@H]1[C@@H]1CO1

---

atom x y z
C1 2.395 1.274 0.862
C2 1.957 0.444 -0.311
O3 1.976 0.857 -1.447
C4 1.512 -0.983 0.015
C5 0.522 -1.529 -0.969
C6 0.944 -1.927 -2.232
C7 0.015 -2.392 -3.151
C8 -1.317 -2.437 -2.768
N9 -1.748 -2.058 -1.563
C10 -0.848 -1.611 -0.678
C11 -1.407 -1.195 0.659
C12 -1.234 0.271 0.988
C13 -1.199 1.242 -0.011
C14 -1.066 2.588 0.314
C15 -0.970 2.984 1.643
C16 -1.004 2.023 2.648
C17 -1.129 0.677 2.320
H18 2.868 2.188 0.518
H19 3.078 0.707 1.495
H20 1.517 1.516 1.464
H21 1.137 -1.015 1.037
H22 2.426 -1.584 -0.002
H23 1.992 -1.864 -2.490
H24 0.313 -2.706 -4.140
H25 -2.077 -2.792 -3.451
H26 -0.953 -1.791 1.455
H27 -2.468 -1.443 0.640
H28 -1.265 0.945 -1.049
H29 -1.032 3.326 -0.475
H30 -0.865 4.031 1.893
H31 -0.925 2.318 3.685
H32 -1.148 -0.068 3.105

Bonds of each atom but hydrogen, with their lengths:
C1: C2 1.502, H18 1.085, H19 1.090, H20 1.092
C2: C1 1.502, O3 1.209, C4 1.530
O3: C2 1.209
C4: C2 1.530, C5 1.499, H21 1.089, H22 1.094
C5: C4 1.499, C6 1.390, C10 1.403
C6: C5 1.390, C7 1.387, H23 1.081
C7: C6 1.387, C8 1.387, H24 1.080
C8: C7 1.387, N9 1.335, H25 1.082
N9: C8 1.335, C10 1.339
C10: C5 1.403, N9 1.339, C11 1.508
C11: C10 1.508, C12 1.512, H26 1.093, H27 1.090
C12: C11 1.512, C13 1.394, C17 1.396
C13: C12 1.394, C14 1.391, H28 1.082
C14: C13 1.391, C15 1.390, H29 1.081
C15: C14 1.390, C16 1.391, H30 1.082
C16: C15 1.391, C17 1.391, H31 1.081
C17: C12 1.396, C16 1.391, H32 1.082

Double bond: C2=O3
Aromatic bonds: C5:C6, C5:C10, C6:C7, C7:C8, C8:N9, N9:C10, C12:C13, C12:C17, C13:C14, C14:C15, C15:C16, C16:C17

SMILES: CC(=O)Cc1cccnc1Cc1ccccc1

---

atom x y z
C1 -2.448 1.787 1.269
C2 -1.360 1.235 0.729
N3 -0.823 0.023 1.159
C4 0.165 -0.716 0.594
S5 0.733 -2.052 1.423
N6 0.616 -0.312 -0.620
B7 1.696 -0.867 -1.430
O8 2.456 -1.916 -1.077
O9 1.871 -0.204 -2.609
H10 -2.789 2.748 0.923
H11 -3.000 1.299 2.060
H12 -0.818 1.745 -0.053
H13 -1.163 -0.362 2.026
H14 0.118 0.449 -1.052
H15 2.165 -2.273 -0.217
H16 2.582 -0.586 -3.125

Bonds of each atom but hydrogen, with their lengths:
C1: C2 1.334, H10 1.077, H11 1.081
C2: C1 1.334, N3 1.394, H12 1.080
N3: C2 1.394, C4 1.357, H13 1.008
C4: N3 1.357, S5 1.672, N6 1.357
S5: C4 1.672
N6: C4 1.357, B7 1.460, H14 1.007
B7: N6 1.460, O8 1.343, O9 1.364
O8: B7 1.343, H15 0.976
O9: B7 1.364, H16 0.958

Double bonds: C1=C2, C4=S5

SMILES: C=CNC(=S)NB(O)O

---

atom x y z
C1 1.068 -2.619 -0.800
C2 0.664 -1.492 -0.190
B3 -0.751 -0.926 -0.440
C4 -1.330 0.358 0.238
C5 -0.365 1.280 0.978
C6 0.584 1.994 0.024
H7 2.054 -3.043 -0.654
H8 0.406 -3.149 -1.474
H9 1.372 -1.004 0.474
H10 -1.460 -1.556 -1.172
H11 -2.090 -0.033 0.932
H12 -1.918 0.929 -0.490
H13 0.212 0.704 1.705
H14 -0.921 2.025 1.551
H15 0.025 2.605 -0.686
H16 1.275 2.647 0.556
H17 1.173 1.279 -0.552

Bonds of each atom but hydrogen, with their lengths:
C1: C2 1.344, H7 1.083, H8 1.083
C2: C1 1.344, B3 1.544, H9 1.086
B3: C2 1.544, C4 1.563, H10 1.198
C4: B3 1.563, C5 1.526, H11 1.101, H12 1.096
C5: C4 1.526, C6 1.523, H13 1.092, H14 1.092
C6: C5 1.523, H15 1.091, H16 1.089, H17 1.091

Double bond: C1=C2

SMILES: C=CBCCC

---

atom x y z
N1 2.230 -1.778 -1.220
C2 1.347 -1.447 -0.551
C3 0.256 -0.996 0.323
C4 0.551 -1.499 1.734
Cl5 -0.814 -1.164 2.823
C6 0.114 0.528 0.245
C7 -0.259 0.972 -1.138
C8 -1.244 2.026 -1.355
O9 -1.597 0.651 -1.527
H10 -0.670 -1.451 -0.032
H11 1.427 -1.007 2.146
H12 0.705 -2.573 1.737
H13 1.054 0.997 0.548
H14 -0.664 0.832 0.944
H15 0.475 0.791 -1.916
H16 -1.216 2.606 -2.268
H17 -1.697 2.508 -0.497

Bonds of each atom but hydrogen, with their lengths:
N1: C2 1.156
C2: N1 1.156, C3 1.469
C3: C2 1.469, C4 1.527, C6 1.533, H10 1.091
C4: C3 1.527, Cl5 1.778, H11 1.086, H12 1.085
Cl5: C4 1.778
C6: C3 1.533, C7 1.500, H13 1.093, H14 1.089
C7: C6 1.500, C8 1.459, O9 1.430, H15 1.085
C8: C7 1.459, O9 1.430, H16 1.082, H17 1.083
O9: C7 1.430, C8 1.430

Triple bond: N1#C2

SMILES: N#C[C@@H](CCl)C[C@@H]1CO1

---

atom x y z
C1 3.631 1.781 -1.494
N2 2.203 1.567 -1.369
C3 1.500 2.553 -0.584
C4 1.774 0.267 -1.295
C5 0.657 -0.187 -0.680
C6 0.264 -1.570 -0.800
C7 -0.797 -2.186 -0.235
C8 -1.768 -1.605 0.696
C9 -3.105 -2.010 0.654
C10 -4.018 -1.465 1.543
N11 -3.704 -0.562 2.478
C12 -2.420 -0.196 2.535
C13 -1.433 -0.677 1.686
H14 4.149 1.695 -0.532
H15 3.815 2.773 -1.900
H16 4.048 1.045 -2.178
H17 1.620 2.385 0.494
H18 1.886 3.540 -0.829
H19 0.439 2.528 -0.820
H20 2.409 -0.435 -1.823
H21 0.021 0.493 -0.133
H22 0.879 -2.174 -1.459
H23 -0.987 -3.214 -0.520
H24 -3.430 -2.740 -0.075
H25 -5.057 -1.767 1.507
H26 -2.167 0.519 3.307
H27 -0.409 -0.358 1.820

Bonds of each atom but hydrogen, with their lengths:
C1: N2 1.449, H14 1.096, H15 1.088, H16 1.088
N2: C1 1.449, C3 1.443, C4 1.371
C3: N2 1.443, H17 1.098, H18 1.088, H19 1.087
C4: N2 1.371, C5 1.354, H20 1.084
C5: C4 1.354, C6 1.443, H21 1.080
C6: C5 1.443, C7 1.351, H22 1.085
C7: C6 1.351, C8 1.465, H23 1.084
C8: C7 1.465, C9 1.398, C13 1.398
C9: C8 1.398, C10 1.386, H24 1.082
C10: C9 1.386, N11 1.337, H25 1.083
N11: C10 1.337, C12 1.336
C12: N11 1.336, C13 1.388, H26 1.082
C13: C8 1.398, C12 1.388, H27 1.081

Double bonds: C4=C5, C6=C7
Aromatic bonds: C8:C9, C8:C13, C9:C10, C10:N11, N11:C12, C12:C13

SMILES: CN(C)/C=C/C=C\c1ccncc1

---

atom x y z
C1 1.224 -2.993 -0.063
C2 1.159 -1.501 -0.092
O3 1.907 -0.759 0.501
O4 0.140 -1.070 -0.849
C5 -0.035 0.350 -0.969
C6 -0.432 1.078 0.326
O7 0.675 1.609 1.030
Si8 -1.480 2.619 -0.100
C9 -1.223 0.169 1.173
N10 -1.855 -0.541 1.834
H11 1.134 -3.397 -1.067
H12 2.155 -3.303 0.399
H13 0.382 -3.359 0.524
H14 0.882 0.811 -1.336
H15 -0.817 0.436 -1.719
H16 1.344 0.908 1.064
H17 -2.749 2.164 -0.696
H18 -1.707 3.386 1.131
H19 -0.704 3.388 -1.088

Bonds of each atom but hydrogen, with their lengths:
C1: C2 1.494, H11 1.086, H12 1.085, H13 1.090
C2: C1 1.494, O3 1.209, O4 1.341
O3: C2 1.209
O4: C2 1.341, C5 1.436
C5: O4 1.436, C6 1.538, H14 1.090, H15 1.087
C6: C5 1.538, O7 1.415, Si8 1.912, C9 1.473
O7: C6 1.415, H16 0.970
Si8: C6 1.912, H17 1.474, H18 1.468, H19 1.473
C9: C6 1.473, N10 1.158
N10: C9 1.158

Double bond: C2=O3
Triple bond: C9#N10

SMILES: CC(=O)OC[C@@](O)([SiH3])C#N

---

atom x y z
O1 2.405 -0.046 -5.109
C2 2.200 0.351 -3.982
C3 1.246 -0.255 -3.057
C4 1.079 0.250 -1.819
C5 0.165 -0.277 -0.838
C6 0.027 0.256 0.393
C7 -0.886 -0.257 1.390
C8 -1.010 0.281 2.610
C9 -1.937 -0.226 3.660
F10 -2.649 -1.322 3.211
H11 2.747 1.225 -3.582
H12 0.689 -1.115 -3.407
H13 1.670 1.115 -1.530
H14 -0.430 -1.140 -1.116
H15 0.627 1.119 0.663
H16 -1.490 -1.117 1.128
H17 -0.414 1.143 2.890
H18 -2.657 0.543 3.947
H19 -1.386 -0.530 4.551

Bonds of each atom but hydrogen, with their lengths:
O1: C2 1.212
C2: O1 1.212, C3 1.460, H11 1.106
C3: C2 1.460, C4 1.347, H12 1.083
C4: C3 1.347, C5 1.441, H13 1.087
C5: C4 1.441, C6 1.349, H14 1.084
C6: C5 1.349, C7 1.446, H15 1.085
C7: C6 1.446, C8 1.339, H16 1.083
C8: C7 1.339, C9 1.490, H17 1.085
C9: C8 1.490, F10 1.382, H18 1.092, H19 1.091
F10: C9 1.382

Double bonds: O1=C2, C3=C4, C5=C6, C7=C8

SMILES: O=C/C=C/C=C/C=C/CF